**Deprotonation enthalpies, computed (gas phase, 298.15 K, from a machine-learned potential, ±0.03 eV)**

N#CCC(=O)OC(=O)Cc1cccs1

| ion formed | atom | deprotonation enthalpy (eV) |
| --- | --- | --- |
| N#C[CH-]C(=O)OC(=O)Cc1cccs1 | C | 14.088 |
| N#CCC(=O)OC(=O)[CH-]c1cccs1 | C | 14.546 |

N#CCCC(=O)OC(=O)CC1CO1

| ion formed | atom | deprotonation enthalpy (eV) |
| --- | --- | --- |
| N#CCCC(=O)OC(=O)[CH-]C1CO1 | C | 14.621 |
| N#CC[CH-]C(=O)OC(=O)CC1CO1 | C | 14.745 |
| N#C[CH-]CC(=O)OC(=O)CC1CO1 | C | 15.427 |

N#Cc1ccc(CC(=O)OC(=O)CC2CC2)cc1

| ion formed | atom | deprotonation enthalpy (eV) |
| --- | --- | --- |
| N#Cc1ccc([CH-]C(=O)OC(=O)CC2CC2)cc1 | C | 14.203 |
| N#Cc1ccc(CC(=O)OC(=O)[CH-]C2CC2)cc1 | C | 14.891 |

NC(=O)CC(=O)OC(=O)CC(F)(F)F

| ion formed | atom | deprotonation enthalpy (eV) |
| --- | --- | --- |
| NC(=O)CC(=O)OC(=O)[CH-]C(F)(F)F | C | 14.275 |
| NC(=O)[CH-]C(=O)OC(=O)CC(F)(F)F | C | 14.348 |
| [NH-]C(=O)CC(=O)OC(=O)CC(F)(F)F | N | 14.697 |

NCC(=O)OC(=O)COc1ccccc1

| ion formed | atom | deprotonation enthalpy (eV) |
| --- | --- | --- |
| NCC(=O)OC(=O)[CH-]Oc1ccccc1 | C | 15.068 |
| N[CH-]C(=O)OC(=O)COc1ccccc1 | C | 15.164 |
| [NH-]CC(=O)OC(=O)COc1ccccc1 | N | 16.338 |

NCCC(=O)OC(=O)CB(O)O

| ion formed | atom | deprotonation enthalpy (eV) |
| --- | --- | --- |
| NCCC(=O)OC(=O)[CH-]B(O)O | C | 14.496 |
| NCCC(=O)OC(=O)CB([O-])O | O | 14.858 |